# Tautomers, computed (isolated molecules, 298.15 K, machine-learned potential, ±1.5 kJ/mol)

tautomer A	tautomer B	ΔH (A to B) (kJ/mol)	ΔG (A to B) (kJ/mol)	B at equilibrium (%)
CC=C1NC(CO)=CO1	CCc1nc(CO)co1	-107	-106	>99
CC=C1NC(Cl)=CO1	CCc1nc(Cl)co1	-110	-108	>99
CC=C1NC(F)=CO1	CCc1nc(F)co1	-119	-117	>99